Relaxed molecules: calculated positions (Å); atoms in no particular order

atom x y z
N1 0.30 -0.84 3.41
H2 -1.73 -0.51 1.06
N3 0.59 -0.71 2.32
N4 1.01 -0.63 1.16
C5 -1.22 -0.43 0.10
C6 0.24 1.08 -2.02
H7 -1.14 -1.43 -0.33
H8 1.06 -0.75 -1.44
H9 0.06 1.19 0.69
N10 -0.33 1.74 -2.78
C11 0.93 0.26 -1.04
H12 1.92 0.67 -0.86
H13 -1.84 0.19 -0.55
C14 0.15 0.18 0.27

Bonds of each atom but hydrogen, with their lengths:
N1: N3 1.14
N3: N1 1.14, N4 1.24
N4: N3 1.24, C14 1.48
C5: H2 1.09, H7 1.09, H13 1.09, C14 1.51
C6: N10 1.16, C11 1.45
N10: C6 1.16
C11: C6 1.45, H8 1.09, H12 1.09, C14 1.53
C14: N4 1.48, C5 1.51, H9 1.10, C11 1.53

Double bonds: N1=N3, N3=N4
Triple bond: C6#N10

SMILES: C[C@H](CC#N)N=[N+]=[N-]

Atoms in the order of the SMILES: C5, C14, C11, C6, N10, N4, N3, N1

---

atom x y z
C1 0.10 1.66 1.17
N2 -2.04 0.72 3.67
H3 -1.48 -1.31 -1.41
H4 -2.40 -0.20 0.49
H5 1.14 0.91 -1.87
H6 0.30 -0.31 1.83
O7 0.95 -2.56 -1.48
O8 1.64 -0.88 0.21
C9 -0.82 -0.91 -0.64
C10 -0.54 0.32 1.56
O11 0.22 2.04 0.04
H12 2.33 -0.29 -2.47
H13 0.47 2.25 2.03
H14 0.66 -0.31 -3.10
S15 0.88 -1.24 -0.95
C16 1.29 -0.10 -2.24
C17 -1.38 0.52 2.74
C18 -1.32 -0.30 0.43

Bonds of each atom but hydrogen, with their lengths:
C1: C10 1.54, O11 1.20, H13 1.11
N2: C17 1.16
O7: S15 1.42
O8: S15 1.43
C9: H3 1.09, S15 1.76, C18 1.33
C10: C1 1.54, H6 1.08, C17 1.46, C18 1.51
O11: C1 1.20
S15: O7 1.42, O8 1.43, C9 1.76, C16 1.77
C16: H5 1.09, H12 1.08, H14 1.09, S15 1.77
C17: N2 1.16, C10 1.46
C18: H4 1.09, C9 1.33, C10 1.51

Double bonds: C1=O11, O7=S15, O8=S15, C9=C18
Triple bond: N2#C17

SMILES: CS(=O)(=O)/C=C\[C@H](C#N)C=O

Atoms in the order of the SMILES: C16, S15, O8, O7, C9, C18, C10, C17, N2, C1, O11

---

atom x y z
H1 -3.85 -0.60 0.54
C2 0.29 0.58 -2.43
H3 -1.73 0.66 -3.20
C4 -2.77 0.05 2.28
C5 -1.50 1.74 -1.36
C6 1.15 0.96 -1.41
C7 -1.79 -1.17 0.45
C8 -0.67 2.14 -0.34
C9 2.90 -1.36 -0.05
C10 2.59 0.52 -1.44
C11 0.64 -1.78 0.42
C12 0.66 1.75 -0.37
C13 -2.90 -0.58 1.05
C14 -1.53 0.08 2.91
O15 1.82 -1.08 0.78
H16 3.76 -0.89 0.43
H17 1.32 2.03 0.45
H18 3.06 -2.44 -0.15
C19 -0.43 -0.52 2.32
C20 -1.05 0.96 -2.42
C21 -0.55 -1.15 1.08
O22 2.74 -0.89 -1.36
H23 0.66 -0.03 -3.24
H24 0.54 -0.48 2.80
H25 -1.88 -1.64 -0.52
F26 -2.79 2.10 -1.34
H27 3.15 1.00 -0.64
H28 -3.63 0.52 2.74
H29 3.05 0.80 -2.39
H30 0.50 -1.75 -0.67
H31 0.74 -2.83 0.72
H32 -1.43 0.57 3.87
H33 -1.07 2.73 0.47

Bonds of each atom but hydrogen, with their lengths:
C2: C6 1.39, C20 1.39, H23 1.08
C4: C13 1.39, C14 1.39, H28 1.08
C5: C8 1.37, C20 1.39, F26 1.34
C6: C2 1.39, C10 1.51, C12 1.39
C7: C13 1.39, C21 1.39, H25 1.08
C8: C5 1.37, C12 1.39, H33 1.08
C9: O15 1.39, H16 1.09, H18 1.10, O22 1.40
C10: C6 1.51, O22 1.42, H27 1.09, H29 1.09
C11: O15 1.42, C21 1.50, H30 1.10, H31 1.10
C12: C6 1.39, C8 1.39, H17 1.09
C13: H1 1.08, C4 1.39, C7 1.39
C14: C4 1.39, C19 1.38, H32 1.08
O15: C9 1.39, C11 1.42
C19: C14 1.38, C21 1.40, H24 1.08
C20: C2 1.39, H3 1.08, C5 1.39
C21: C7 1.39, C11 1.50, C19 1.40
O22: C9 1.40, C10 1.42
F26: C5 1.34

Aromatic bonds: C2:C6, C2:C20, C4:C13, C4:C14, C5:C8, C5:C20, C6:C12, C7:C13, C7:C21, C8:C12, C14:C19, C19:C21

SMILES: Fc1ccc(COCOCc2ccccc2)cc1

Atoms in the order of the SMILES: F26, C5, C8, C12, C6, C10, O22, C9, O15, C11, C21, C7, C13, C4, C14, C19, C2, C20

---

atom x y z
H1 1.88 -3.76 -0.18
C2 2.26 -0.54 -1.16
H3 -3.24 0.61 1.74
O4 3.92 -3.66 -1.40
O5 -1.62 3.88 -0.03
C6 -2.67 3.83 0.58
C7 -2.70 1.40 1.22
C8 1.11 0.00 -0.63
H9 2.97 0.07 -1.71
H10 -0.90 1.76 0.07
C11 -1.03 -0.28 0.67
C12 1.65 -2.72 -0.29
H13 -0.20 -2.79 0.79
H14 -3.28 4.74 0.69
O15 4.50 -1.71 -2.14
N16 3.74 -2.47 -1.55
C17 -3.24 2.64 1.22
H18 -4.18 2.79 1.74
C19 -1.46 1.00 0.59
C20 0.20 -0.80 0.08
C21 0.49 -2.16 0.24
C22 2.51 -1.89 -0.99
H23 -1.63 -0.99 1.21
H24 0.91 1.05 -0.76

Bonds of each atom but hydrogen, with their lengths:
C2: C8 1.38, H9 1.09, C22 1.38
O4: N16 1.21
O5: C6 1.22
C6: O5 1.22, H14 1.10, C17 1.47
C7: H3 1.09, C17 1.35, C19 1.45
C8: C2 1.38, C20 1.40, H24 1.08
C11: C19 1.35, C20 1.46, H23 1.08
C12: H1 1.07, C21 1.39, C22 1.39
O15: N16 1.23
N16: O4 1.21, O15 1.23, C22 1.47
C17: C6 1.47, C7 1.35, H18 1.08
C19: C7 1.45, H10 1.08, C11 1.35
C20: C8 1.40, C11 1.46, C21 1.40
C21: C12 1.39, H13 1.08, C20 1.40
C22: C2 1.38, C12 1.39, N16 1.47

Double bonds: O4=N16, O5=C6, C7=C17, C11=C19
Aromatic bonds: C2:C8, C2:C22, C8:C20, C12:C21, C12:C22, C20:C21

SMILES: O=C/C=C\C=C\c1ccc([N+](=O)[O-])cc1

Atoms in the order of the SMILES: O5, C6, C17, C7, C19, C11, C20, C8, C2, C22, N16, O4, O15, C12, C21

---

atom x y z
C1 -0.24 2.67 1.47
C2 -2.05 -0.06 1.49
F3 -0.76 2.56 2.69
H4 2.06 -1.92 -2.11
C5 -0.70 0.43 0.94
H6 2.62 0.40 -1.57
C7 1.60 0.60 -1.23
H8 0.44 -1.48 -2.65
O9 -2.24 -1.33 1.07
C10 -1.16 -1.75 0.23
H11 -0.47 -2.36 0.81
C12 0.97 -0.69 -0.71
H13 -1.06 -0.05 -1.09
O14 -2.82 0.55 2.16
H15 -1.58 -2.35 -0.57
H16 1.03 0.98 -2.08
H17 0.07 0.26 1.70
F18 1.09 2.49 1.61
H19 0.66 -2.73 -1.42
C20 -0.47 -0.47 -0.26
H21 1.53 -1.03 0.17
O22 -0.77 1.80 0.59
F23 -0.44 3.89 1.02
C24 1.03 -1.77 -1.78
H25 1.65 1.37 -0.47

Bonds of each atom but hydrogen, with their lengths:
C1: F3 1.33, F18 1.35, O22 1.35, F23 1.32
C2: C5 1.54, O9 1.35, O14 1.19
F3: C1 1.33
C5: C2 1.54, H17 1.10, C20 1.52, O22 1.42
C7: H6 1.09, C12 1.53, H16 1.09, H25 1.08
O9: C2 1.35, C10 1.43
C10: O9 1.43, H11 1.09, H15 1.08, C20 1.53
C12: C7 1.53, C20 1.52, H21 1.10, C24 1.52
O14: C2 1.19
F18: C1 1.35
C20: C5 1.52, C10 1.53, C12 1.52, H13 1.10
O22: C1 1.35, C5 1.42
F23: C1 1.32
C24: H4 1.09, H8 1.09, C12 1.52, H19 1.09

Double bond: C2=O14

SMILES: CC(C)[C@H]1COC(=O)[C@@H]1OC(F)(F)F

Atoms in the order of the SMILES: C24, C12, C7, C20, C10, O9, C2, O14, C5, O22, C1, F18, F23, F3

---

atom x y z
H1 1.84 -0.68 0.31
N2 -1.69 1.30 -3.40
N3 0.21 -1.00 1.55
H4 -0.19 1.58 0.53
H5 0.70 -1.74 2.04
C6 0.35 0.82 -0.03
H7 -0.31 -1.50 -1.42
H8 1.75 0.51 1.60
H9 -2.16 -0.48 -0.21
Si10 -0.90 -0.25 -0.92
C11 -1.40 0.69 -2.45
H12 0.99 1.34 -0.74
C13 1.15 -0.08 0.90
H14 -0.34 -0.51 2.24

Bonds of each atom but hydrogen, with their lengths:
N2: C11 1.17
N3: H5 1.01, C13 1.47, H14 1.01
C6: H4 1.09, Si10 1.87, H12 1.09, C13 1.52
Si10: C6 1.87, H7 1.47, H9 1.46, C11 1.86
C11: N2 1.17, Si10 1.86
C13: H1 1.09, N3 1.47, C6 1.52, H8 1.09

Triple bond: N2#C11

SMILES: N#C[SiH2]CCN

Atoms in the order of the SMILES: N2, C11, Si10, C6, C13, N3